Calculated enthalpies of isomers of C9H14O (isolated molecules, 298.15 K, ±0.2 kcal/mol)

| isomer | relative enthalpy (kcal/mol) |
| --- | --- |
| C=C[C@@H]1C[C@@H]1/C=C/COC | 0.0 |
| C=C[C@@H]1C[C@@H]1/C=C\COC | 0.9 |
| C=C[C@@H]1C[C@H]1/C=C/COC | 0.9 |
| C=C[C@@H]1C[C@H]1/C=C\COC | 1.1 |